**Calculated effects of one substituent (gas phase)**

**Length of the C-C bond**

substituent: molecule, length of the C-C bond (Å)
- phosphono: O=C(CP(=O)(O)O)NCC(F)(F)F, 1.511
- dimethylamino: CN(C)CC(=O)NCC(F)(F)F, 1.520
- propargyl: C#CCCC(=O)NCC(F)(F)F, 1.514
- methyl: CCC(=O)NCC(F)(F)F, 1.513
- hydroxy: O=C(CO)NCC(F)(F)F, 1.514
- propynyl: CC#CCC(=O)NCC(F)(F)F, 1.524
- methylthio: CSCC(=O)NCC(F)(F)F, 1.521
- chloro: O=C(CCl)NCC(F)(F)F, 1.517
- acetamido: CC(=O)NCC(=O)NCC(F)(F)F, 1.524
- H: CC(=O)NCC(F)(F)F, 1.506
- fluoro: O=C(CF)NCC(F)(F)F, 1.513
- methylperoxy: COOCC(=O)NCC(F)(F)F, 1.518

**Length of the C=C bond**

substituent: molecule, length of the C=C bond (Å)
- fluoromethyl: Cc1ccc(C(=C=O)CCF)cc1, 1.321
- propynyl: CC#CCC(=C=O)c1ccc(C)cc1, 1.322
- cyclopropyl: Cc1ccc(C(=C=O)CC2CC2)cc1, 1.322
- 4-pyridyl: Cc1ccc(C(=C=O)Cc2ccncc2)cc1, 1.321
- chloro: Cc1ccc(C(=C=O)CCl)cc1, 1.324
- H: CC(=C=O)c1ccc(C)cc1, 1.320

**Length of the C=O bond**

substituent: molecule, length of the C=O bond (Å)
- 2-thienyl: CC(=O)COC(=O)OCc1cccs1, 1.204
- methyl: CCOC(=O)OCC(C)=O, 1.203
- trimethylsilyl: CC(=O)COC(=O)OC[Si](C)(C)C, 1.204
- dimethylamino: CC(=O)COC(=O)OCN(C)C, 1.205
- phenyl: CC(=O)COC(=O)OCc1ccccc1, 1.203
- ethyl: CCCOC(=O)OCC(C)=O, 1.204
- H: COC(=O)OCC(C)=O, 1.203
- bromo: CC(=O)COC(=O)OCBr, 1.199